# Reaction thermochemistry, computed (isolated molecules, 298.15 K, machine-learned potential, ±0.7 kcal/mol)

reaction: ΔH (kcal/mol); ΔG (kcal/mol)
CCCS(C)(=O)=O + chlorine (ClCl) → CC(Cl)CS(C)(=O)=O + hydrogen chloride (Cl): -29.9; -28.7
CCCS(C)(=O)=O + chlorine (ClCl) → CCCS(=O)(=O)CCl + hydrogen chloride (Cl): -23.4; -22.7
CCCS(C)(=O)=O + methane (C) → ethane (CC) + CCS(C)(=O)=O: 2.6; 1.9
CCCc1ccc(OC)cc1 + chlorine (ClCl) → CCC(Cl)c1ccc(OC)cc1 + hydrogen chloride (Cl): -30.9; -30.2
CCCc1ccc(OC)cc1 + methane (C) → propane (CCC) + COc1ccc(C)cc1: 3.0; 0.7
CCCc1ccc(OC)cc1 + chlorine (ClCl) → CCCc1ccc(OC)c(Cl)c1 + hydrogen chloride (Cl): -28.0; -27.4
CCCc1ccc(OC)cc1 + nitric acid (O[N+](=O)[O-]) → CCCc1ccc(OC)c([N+](=O)[O-])c1 + water (O): -25.4; -24.0
CCCc1ccc(OC)cc1 + chlorine (ClCl) → COc1ccc(CC(C)Cl)cc1 + hydrogen chloride (Cl): -32.3; -31.5
CCCc1ccc(OC)cc1 + methane (C) → ethane (CC) + CCc1ccc(OC)cc1: 3.0; 1.9
CCCc1ccc(OC)cc1 + nitric acid (O[N+](=O)[O-]) → CCCc1ccc(OC)cc1[N+](=O)[O-] + water (O): -28.7; -26.9
CCCc1ccc(OC)cc1 + chlorine (ClCl) → CCCc1ccc(OC)cc1Cl + hydrogen chloride (Cl): -30.3; -29.7